Reaction thermochemistry (calculated, isolated molecules, 298.15 K, ±0.7 kcal/mol)

reaction	type	ΔH (kcal/mol)	ΔG (kcal/mol)
CS(=O)(=O)N1CC(N)CC1=O + ClCl (chlorine) -> CS(=O)(=O)N1CC(N)(Cl)CC1=O + Cl (hydrogen chloride)	chlorination of a saturated carbon	-33.8	-33.0
CS(=O)(=O)N1CC(N)CC1=O + ClCl (chlorine) -> CS(=O)(=O)N1C(=O)CC(N)C1Cl + Cl (hydrogen chloride)	chlorination of a saturated carbon	-30.8	-30.0
CN(C)COC(=O)NCC#N + O (water) -> CN(C)COC(=O)NCC(N)=O	addition of water to the C≡N bond	-22.6	-10.6
CN(C)COC(=O)NCC#N + O (water) -> CN(C)COC(=O)O + N#CCN	hydrolysis of the C(=O)-N bond	6.0	4.4
CN(C)COC(=O)NCC#N + O (water) -> CN(C)CO + N#CCNC(=O)O	hydrolysis of the C(=O)-O bond	4.8	3.0
CN(C)COC(=O)NCC#N + C (methane) -> C#N (hydrogen cyanide) + CCNC(=O)OCN(C)C	exchange of groups with methane	4.9	4.3
CC(=O)Nc1ncnc(Cl)n1 + O (water) -> CC(=O)O (acetic acid) + Nc1ncnc(Cl)n1	hydrolysis of the C(=O)-N bond	-4.9	-7.3
CC(=O)Nc1ncnc(Cl)n1 + O[N+](=O)[O-] (nitric acid) -> CC(=O)Nc1nc(Cl)nc([N+](=O)[O-])n1 + O (water)	nitration of the aromatic ring with nitric acid	-21.7	-20.4
CC(=O)Nc1ncnc(Cl)n1 + ClCl (chlorine) -> CC(=O)Nc1nc(Cl)nc(Cl)n1 + Cl (hydrogen chloride)	chlorination of the aromatic ring	-29.3	-28.7
CC(=O)Nc1ncnc(Cl)n1 + ClCl (chlorine) -> O=C(CCl)Nc1ncnc(Cl)n1 + Cl (hydrogen chloride)	chlorination of a saturated carbon	-23.0	-22.0
C=Cc1cccc(C(C)C)n1 + Cl (hydrogen chloride) -> CC(C)c1cccc(C(C)Cl)n1	addition of hydrogen chloride to the C=C bond	-14.2	-3.4
C=Cc1cccc(C(C)C)n1 + Cl (hydrogen chloride) -> CC(C)c1cccc(CCCl)n1	addition of hydrogen chloride to the C=C bond	-13.4	-2.7
C=Cc1cccc(C(C)C)n1 + Br (hydrogen bromide) -> CC(C)c1cccc(C(C)Br)n1	addition of hydrogen bromide to the C=C bond	-16.3	-5.4
C=Cc1cccc(C(C)C)n1 + ClCl (chlorine) -> C=Cc1ccc(Cl)c(C(C)C)n1 + Cl (hydrogen chloride)	chlorination of the aromatic ring	-28.3	-27.7
CNC(=O)OCCc1ccccc1 + O (water) -> CN (methylamine) + O=C(O)OCCc1ccccc1	hydrolysis of the C(=O)-N bond	8.8	8.4
CNC(=O)OCCc1ccccc1 + ClCl (chlorine) -> CNC(=O)OC(Cl)Cc1ccccc1 + Cl (hydrogen chloride)	chlorination of a saturated carbon	-31.2	-30.4
CNC(=O)OCCc1ccccc1 + O (water) -> CNC(=O)O + OCCc1ccccc1 ((2-hydroxyethyl)benzene)	hydrolysis of the C(=O)-O bond	3.2	1.6
CNC(=O)OCCc1ccccc1 + ClCl (chlorine) -> CNC(=O)OCCc1ccccc1Cl + Cl (hydrogen chloride)	chlorination of the aromatic ring	-30.1	-28.9
O=C(O)CC=CC(=O)CC(F)(F)F + NO (hydroxylamine) -> O=C(O)CC=CC(CC(F)(F)F)=NO + O (water)	oxime formation	-13.5	-11.6
O=C(O)CC=CC(=O)CC(F)(F)F + C=CC=C (1,3-butadiene) -> O=C(O)CC1CC=CCC1C(=O)CC(F)(F)F	Diels-Alder reaction with 1,3-butadiene	-38.9	-23.4
O=C(O)CC=CC(=O)CC(F)(F)F + ClCl (chlorine) -> O=C(O)CC=CC(=O)C(Cl)C(F)(F)F + Cl (hydrogen chloride)	chlorination of a saturated carbon	-22.5	-21.9
O=C(O)CC=CC(=O)CC(F)(F)F + Br (hydrogen bromide) -> O=C(O)CC(Br)CC(=O)CC(F)(F)F	addition of hydrogen bromide to the C=C bond	-16.3	-4.8
C=C(C)N1C=CC=CC1 + BrBr (bromine) -> C=C(C)N1CC=CC(Br)C1Br	addition of bromine to the C=C bond	-26.7	-15.2
C=C(C)N1C=CC=CC1 + C (methane) -> C=CN1C=CC=CC1 + CC (ethane)	exchange of groups with methane	4.6	3.1
C=C(C)N1C=CC=CC1 + BrBr (bromine) -> CC(Br)(CBr)N1C=CC=CC1	addition of bromine to the C=C bond	-25.6	-14.2
C=C(C)N1C=CC=CC1 + Cl (hydrogen chloride) -> CC(CCl)N1C=CC=CC1	addition of hydrogen chloride to the C=C bond	-7.4	3.0
O=[N+]([O-])c1cccc(OCBr)c1 + ClCl (chlorine) -> O=[N+]([O-])c1cc(Cl)cc(OCBr)c1 + Cl (hydrogen chloride)	chlorination of the aromatic ring	-27.5	-26.9
O=[N+]([O-])c1cccc(OCBr)c1 + ClCl (chlorine) -> O=[N+]([O-])c1cccc(OC(Cl)Br)c1 + Cl (hydrogen chloride)	chlorination of a saturated carbon	-24.8	-24.0
O=[N+]([O-])c1cccc(OCBr)c1 + Cl (hydrogen chloride) -> O=[N+]([O-])c1cccc(OCCl)c1 + Br (hydrogen bromide)	exchange of bromine for chlorine	1.6	1.5
O=[N+]([O-])c1cccc(OCBr)c1 + N (ammonia) -> NCOc1cccc([N+](=O)[O-])c1 + Br (hydrogen bromide)	exchange of bromine for amino	-1.8	-1.6
CCc1cccc(C(C)=O)n1 + ClCl (chlorine) -> CCc1nc(C(C)=O)ccc1Cl + Cl (hydrogen chloride)	chlorination of the aromatic ring	-28.7	-28.0
CCc1cccc(C(C)=O)n1 + ClCl (chlorine) -> CCc1ccc(Cl)c(C(C)=O)n1 + Cl (hydrogen chloride)	chlorination of the aromatic ring	-23.2	-22.7
CCc1cccc(C(C)=O)n1 + O (water) -> CCc1cccc(C(C)(O)O)n1	hydration of the carbonyl group	-4.8	7.3
CCc1cccc(C(C)=O)n1 + C#N (hydrogen cyanide) -> CCc1cccc(C(C)(O)C#N)n1	addition of hydrogen cyanide to the carbonyl group	-10.4	1.5
CN(C)c1ccc2nc(S)[nH]c2c1 + ClCl (chlorine) -> CN(CCl)c1ccc2nc(S)[nH]c2c1 + Cl (hydrogen chloride)	chlorination of a saturated carbon	-34.0	-32.8
CN(C)c1ccc2nc(S)[nH]c2c1 + O[N+](=O)[O-] (nitric acid) -> CN(C)c1cc([N+](=O)[O-])c2nc(S)[nH]c2c1 + O (water)	nitration of the aromatic ring with nitric acid	-27.1	-25.7
CN(C)c1ccc2nc(S)[nH]c2c1 + ClCl (chlorine) -> CN(C)c1ccc2nc(S)[nH]c2c1Cl + Cl (hydrogen chloride)	chlorination of the aromatic ring	-28.7	-27.6
CN(C)c1ccc2nc(S)[nH]c2c1 + ClCl (chlorine) -> CN(C)c1cc2[nH]c(S)nc2cc1Cl + Cl (hydrogen chloride)	chlorination of the aromatic ring	-27.6	-26.4
COC(=O)C1CCCC(C(F)(F)F)C1 + C (methane) -> COC(=O)C1CCCC(C)C1 + FC(F)F (fluoroform)	exchange of groups with methane	9.3	7.4
COC(=O)C1CCCC(C(F)(F)F)C1 + ClCl (chlorine) -> COC(=O)C1CCCC(C(F)(F)F)C1Cl + Cl (hydrogen chloride)	chlorination of a saturated carbon	-27.6	-26.7
COC(=O)C1CCCC(C(F)(F)F)C1 + ClCl (chlorine) -> COC(=O)C1CC(Cl)CC(C(F)(F)F)C1 + Cl (hydrogen chloride)	chlorination of a saturated carbon	-31.4	-30.7
COC(=O)C1CCCC(C(F)(F)F)C1 + O (water) -> CO (methanol) + O=C(O)C1CCCC(C(F)(F)F)C1	hydrolysis of the C(=O)-O bond	5.0	3.8
C#CC1CCCCCC(CC(=O)C2CCOC2)C1 + C#N (hydrogen cyanide) -> C#CC1CCCCCC(CC(O)(C#N)C2CCOC2)C1	addition of hydrogen cyanide to the carbonyl group	-8.5	3.1
C#CC1CCCCCC(CC(=O)C2CCOC2)C1 + CO (methanol) -> C#CC1CCCCCC(CC(O)(OC)C2CCOC2)C1	addition of methanol to the carbonyl group	-3.3	10.1
C#CC1CCCCCC(CC(=O)C2CCOC2)C1 + [H][H] (hydrogen) -> C#CC1CCCCCC(CC(O)C2CCOC2)C1	hydrogenation of the C=O bond	-11.9	-3.2
C#CC1CCCCCC(CC(=O)C2CCOC2)C1 + [H][H] (hydrogen) -> C=CC1CCCCCC(CC(=O)C2CCOC2)C1	hydrogenation of the C#C bond to C=C	-38.7	-30.1